Calculated heats of reaction (isolated molecules, 298.15 K, machine-learned potential, ±2 kJ/mol)

reaction: type | reaction enthalpy (kJ/mol)
- [N-]=[N+]=CC(=O)CCl + methane, C = diazomethane, C=[N+]=[N-] + CC(=O)CCl: exchange of groups with methane | 48
- N#CCC1OC1CCO + chlorine, ClCl = N#CCC1(Cl)OC1CCO + hydrogen chloride, Cl: chlorination of a saturated carbon | -125
- O=C(CCl)NO + water, O = hydroxylamine, NO + O=C(O)CCl: hydrolysis of the C(=O)-N bond | 23
- CSCCC(C)CN + chlorine, ClCl = CSC(Cl)CC(C)CN + hydrogen chloride, Cl: chlorination of a saturated carbon | -130
- OCc1cnc[nH]1 = O=Cc1cnc[nH]1 + hydrogen, [H][H]: loss of hydrogen from the alcohol | 52
- CSCC(=O)C[N+](=O)[O-] + methane, C = CC[N+](=O)[O-] + CSCC=O: exchange of groups with methane | 17